# Bond dissociation enthalpies (computed, isolated molecules, 298.15 K, ±0.6 kcal/mol)

## N#CC(N)(CC1CCC1)c1ccc(F)cc1

bond	radicals formed	bond dissociation enthalpy (kcal/mol)
C-F	N#CC(N)(CC1CCC1)c1cc[c]cc1 + [F]	126.6
C-H	N#CC(N)(CC1CCC1)c1c[c]c(F)cc1 + [H]	115.4
C-H	N#CC(N)(CC1CCC1)c1[c]cc(F)cc1 + [H]	113.6
N-H	N#CC([NH])(CC1CCC1)c1ccc(F)cc1 + [H]	103.3
C-C	[C]#N + N[C](CC1CCC1)c1ccc(F)cc1	101.7
C-H	N#CC(N)(CC1[CH]CC1)c1ccc(F)cc1 + [H]	100.6
C-H	N#CC(N)(CC1C[CH]C1)c1ccc(F)cc1 + [H]	100.2
C-H	N#CC(N)([CH]C1CCC1)c1ccc(F)cc1 + [H]	99.3
C-H	N#CC(N)(C[C]1CCC1)c1ccc(F)cc1 + [H]	97.7
C-C	[CH2]C(N)(C#N)c1ccc(F)cc1 + [CH]1CCC1	93.3
C-C	N#C[C](N)CC1CCC1 + Fc1cc[c]cc1	87.3
C-N	N#C[C](CC1CCC1)c1ccc(F)cc1 + [NH2]	69.3
C-C	N#C[C](N)c1ccc(F)cc1 + [CH2]C1CCC1	66.6

## NC(C(=O)O)C(=O)NCCl

bond	radicals formed	bond dissociation enthalpy (kcal/mol)
O-H	NC(C([O])=O)C(=O)NCCl + [H]	114.0
C-O	NC([C]=O)C(=O)NCCl + [OH]	113.7
N-H	NC(C(=O)O)C(=O)[N]CCl + [H]	113.2
C-N	NC([C]=O)C(=O)O + [NH]CCl	102.5
N-H	[NH]C(C(=O)O)C(=O)NCCl + [H]	101.9
C-N	[NH]C(=O)C(N)C(=O)O + [CH2]Cl	97.2
C-H	NC(C(=O)O)C(=O)N[CH]Cl + [H]	94.6
C-N	[NH2] + O=C(O)[CH]C(=O)NCCl	82.6
C-C	N[CH]C(=O)NCCl + O=[C]O	77.8
C-Cl	[CH2]NC(=O)C(N)C(=O)O + [Cl]	77.0
C-H	N[C](C(=O)O)C(=O)NCCl + [H]	73.9
C-C	N[CH]C(=O)O + O=[C]NCCl	72.9